## Conformers (calculated, isolated molecules, atoms numbered as in the SMILES, hydrogens last, ±0.1 kcal/mol)

### C#C[C@H]1C[C@H](N(C#C)Cc2cn[nH]n2)CC[C@H]2CCCC[C@H]21

conformer	shape	ΔE (kcal/mol)
1	C4-C5-N6-C7 -59°; C5-N6-C9-C10 67°; N6-C9-C10-C11 45°; C16 on C17 axial; C3 on C22 equatorial	0.00
2	C4-C5-N6-C7 -51°; C5-N6-C9-C10 -67°; N6-C9-C10-C11 -69°; C16 on C17 axial; C3 on C22 equatorial	0.12
3	C4-C5-N6-C7 -64°; C5-N6-C9-C10 157°; N6-C9-C10-C11 -29°; C16 on C17 axial; C3 on C22 equatorial	0.80

### C#C[C@H]1C[C@H](N(C#C)Cc2cn[nH]n2)CC[C@H]2CCCC[C@@H]21

conformer	shape	ΔE (kcal/mol)
1	C4-C5-N6-C7 -70°; C5-N6-C9-C10 158°; N6-C9-C10-C11 -27°; C16 on C17 equatorial; C3 on C22 equatorial	0.00
2	C4-C5-N6-C7 -62°; C5-N6-C9-C10 -70°; N6-C9-C10-C11 -69°; C16 on C17 equatorial; C3 on C22 equatorial	0.49
3	C4-C5-N6-C7 -174°; C5-N6-C9-C10 58°; N6-C9-C10-C11 66°; C16 on C17 equatorial; C3 on C22 equatorial	0.62
4	C4-C5-N6-C7 -70°; C5-N6-C9-C10 163°; N6-C9-C10-C11 -32°; C16 on C17 equatorial; C3 on C22 equatorial	1.30
5	C4-C5-N6-C7 54°; C5-N6-C9-C10 167°; N6-C9-C10-C11 -33°; C16 on C17 equatorial; C3 on C22 equatorial	1.38

### C#C[C@H]1C[C@@H](N(C#C)Cc2cn[nH]n2)CC[C@H]2CCCC[C@H]21

conformer	shape	ΔE (kcal/mol)
1	C4-C5-N6-C7 -70°; C5-N6-C9-C10 -76°; N6-C9-C10-C11 -62°; C16 on C17 axial; C3 on C22 equatorial	0.00
2	C4-C5-N6-C7 173°; C5-N6-C9-C10 -59°; N6-C9-C10-C11 -65°; C16 on C17 axial; C3 on C22 equatorial	0.19
3	C4-C5-N6-C7 61°; C5-N6-C9-C10 -66°; N6-C9-C10-C11 -62°; C16 on C17 axial; C3 on C22 equatorial	0.21
4	C4-C5-N6-C7 -64°; C5-N6-C9-C10 -61°; N6-C9-C10-C11 -73°; C16 on C17 axial; C3 on C22 equatorial	1.37
5	C4-C5-N6-C7 58°; C5-N6-C9-C10 164°; N6-C9-C10-C11 -36°; C16 on C17 axial; C3 on C22 equatorial	1.58

### CS[C@]1(S)C[C@H]2CCOC[C@H]2S1

conformer	shape	ΔE (kcal/mol)
1	C1-S2-C3-S4 -65°; S2-C3-S4-H16 -44°; C5 on C6 axial; S12 on C11 equatorial	0.00
2	C1-S2-C3-S4 56°; S2-C3-S4-H16 52°; C5 on C6 axial; S12 on C11 equatorial	0.76
3	C1-S2-C3-S4 178°; S2-C3-S4-H16 -59°; C5 on C6 axial; S12 on C11 equatorial	1.69
4	C1-S2-C3-S4 -60°; S2-C3-S4-H16 -45°; C5 on C6 equatorial; S12 on C11 axial	1.99
5	C1-S2-C3-S4 -65°; S2-C3-S4-H16 169°; C5 on C6 equatorial; S12 on C11 axial	2.38

### CS[C@]1(S)C[C@@H]2CCOC[C@H]2S1

conformer	shape	ΔE (kcal/mol)
1	C1-S2-C3-S4 -61°; S2-C3-S4-H16 -47°; C5 on C6 equatorial; S12 on C11 equatorial	0.00
2	C1-S2-C3-S4 -177°; S2-C3-S4-H16 -53°; C5 on C6 equatorial; S12 on C11 equatorial	0.43
3	C1-S2-C3-S4 59°; S2-C3-S4-H16 66°; C5 on C6 equatorial; S12 on C11 equatorial	1.83
4	C1-S2-C3-S4 61°; S2-C3-S4-H16 -65°; C5 on C6 equatorial; S12 on C11 equatorial	2.44

### CS[C@]1(S)C[C@@H]2CCOC[C@@H]2S1

conformer	shape	ΔE (kcal/mol)
1	C1-S2-C3-S4 -62°; S2-C3-S4-H16 -48°; C5 on C6 axial; S12 on C11 equatorial	0.00
2	C1-S2-C3-S4 -178°; S2-C3-S4-H16 -56°; C5 on C6 axial; S12 on C11 equatorial	0.37
3	C1-S2-C3-S4 -68°; S2-C3-S4-H16 156°; C5 on C6 axial; S12 on C11 equatorial	1.17
4	C1-S2-C3-S4 -179°; S2-C3-S4-H16 75°; C5 on C6 axial; S12 on C11 equatorial	1.19
5	C1-S2-C3-S4 57°; S2-C3-S4-H16 67°; C5 on C6 axial; S12 on C11 equatorial	1.70